## Computed bond strengths of O=C(C=CCBr)CCc1ccccc1 (gas phase, 298.15 K, machine-learned potential, ±0.6 kcal/mol)

bond: radicals formed, bond dissociation enthalpy (kcal/mol)
C-Br: [CH2]C=CC(=O)CCc1ccccc1 + [Br] (bromine atom), 52.8
C-C: [CH2]C(=O)C=CCBr + [CH2]c1ccccc1 (benzyl radical), 72.0
C-H: O=C(C=C[CH]Br)CCc1ccccc1 + [H] (hydrogen atom), 83.1
C-C: O=[C]C=CCBr + [CH2]Cc1ccccc1, 84.8
C-H: O=C(C=CCBr)C[CH]c1ccccc1 + [H] (hydrogen atom), 88.3
C-H: O=C([CH]Cc1ccccc1)C=CCBr + [H] (hydrogen atom), 90.9
C-C: O=[C]CCc1ccccc1 + [CH]=CCBr, 96.4
C-C: [CH]=CC(=O)CCc1ccccc1 + [CH2]Br, 100.6
C-C: [CH2]CC(=O)C=CCBr + [c]1ccccc1 (phenyl radical), 103.0
C-H: O=C(C=[C]CBr)CCc1ccccc1 + [H] (hydrogen atom), 106.6
C-H: O=C([C]=CCBr)CCc1ccccc1 + [H] (hydrogen atom), 106.9
C-H: O=C(C=CCBr)CCc1[c]cccc1 + [H] (hydrogen atom), 112.0
C-H: O=C(C=CCBr)CCc1c[c]ccc1 + [H] (hydrogen atom), 112.2
C-H: O=C(C=CCBr)CCc1cc[c]cc1 + [H] (hydrogen atom), 112.9